Calculated geometry (isolated molecules, Å, at the energy minimum)

CC(C)(C)[C@@H]1c2[nH]cnc2CC[C@H]1C=O, C12H18N2O:

Rotational constants (GHz): 0.750, 0.602, 0.464

33
CC(C)(C)[C@@H]1c2[nH]cnc2CC[C@H]1C=O C12H18N2O
C -1.6557 0.0578 1.4766
C 1.4784 1.6285 -0.2527
C -1.7573 -2.1343 0.2881
H 0.6902 -2.4635 1.5339
H 0.6022 -0.9670 2.4911
C -0.8251 -1.0573 0.8464
H -1.3375 1.9223 -0.3770
H -1.0218 0.8816 1.8074
H -0.6339 -2.2047 2.6653
C 0.1052 -0.5488 -0.2921
C 3.1725 1.0558 0.9037
H -0.3983 0.4992 -3.6099
C 1.2350 0.3373 0.1282
H -2.3766 -2.5408 1.0883
H -1.1861 -2.9556 -0.1477
H 1.0744 2.4759 -2.1501
H -2.1911 -0.3279 2.3454
N 2.6853 2.0751 0.2394
O 0.8865 -0.9071 -2.9828
H -1.3182 2.1070 -2.1173
N 2.3448 -0.0223 0.8657
C 0.6006 2.4062 -1.1660
H 4.1100 1.0412 1.4323
H 0.4786 3.4280 -0.8069
H -2.3987 0.4488 0.7817
C -0.6264 0.1833 -1.4340
H 2.5154 -0.9137 1.2915
H -1.6427 -0.2123 -1.5326
C -0.7546 1.7099 -1.2702
C 0.0174 -1.7070 1.9464
H -2.4297 -1.7469 -0.4765
H 0.5436 -1.4475 -0.7397
C 0.0137 -0.1015 -2.7758

C=C/C=C(/OC)C(=O)CC(C)=O, C9H12O3:

Rotational constants (GHz): 1.483, 0.603, 0.502

24
C=C/C=C(/OC)C(=O)CC(C)=O C9H12O3
C -1.5696 1.6811 0.5968
H -3.1637 0.6739 1.5736
H -2.0397 -2.3512 0.1687
C 0.7982 0.8694 0.7897
H -1.1633 -1.8863 -1.3110
C -1.0679 -2.1057 -0.2465
C 3.3941 -1.0548 -2.2346
O 1.8657 1.4422 0.7966
H -0.0972 2.3751 1.9753
H -0.6997 0.7486 2.3286
H -3.6796 1.9972 0.4969
H -2.9533 2.3389 2.0911
C -2.9365 1.6811 1.2218
H -0.3888 -2.9481 -0.1061
O -1.3903 1.8930 -0.5807
H 1.0981 -1.8966 -1.3106
H 4.3263 -0.6402 -2.5867
O -0.6184 -0.9651 0.4594
C -0.3991 1.4267 1.5299
H 3.0819 -2.0054 -2.6481
H 2.9811 0.5267 -0.9090
C 2.6531 -0.4155 -1.3184
C 1.3958 -0.9640 -0.8488
C 0.5728 -0.4207 0.0721

N#C[C@@H]1CC[C@@H]1CF, C6H8FN:

Rotational constants (GHz): 2.937, 1.626, 1.163

16
N#C[C@@H]1CC[C@@H]1CF C6H8FN
C -0.7382 -1.1811 0.8800
H -0.0691 -0.1233 -2.3243
H 0.3104 2.1257 -1.3046
H 1.9506 0.4716 -0.4798
H -1.6083 -0.1356 -1.4446
H -0.1851 -1.6017 1.7188
H -0.7952 1.7226 0.0187
N 1.4548 1.0271 2.5876
C 0.1787 -0.7915 -0.2507
C -0.0585 1.3228 -0.6737
C 1.0122 0.4842 0.0704
H 0.7530 -1.6581 -0.5701
F -1.6253 -2.1453 0.4239
H -1.3257 -0.3326 1.2343
C 1.2828 0.7942 1.4672
C -0.5371 0.0210 -1.3532

N#C[C@@H]1CC[C@H]1CF, C6H8FN:

Rotational constants (GHz): 3.061, 1.502, 1.163

16
N#C[C@@H]1CC[C@H]1CF C6H8FN
H -0.9010 -1.6752 0.5833
F 0.7082 -0.5886 2.2606
C 1.4496 1.0480 -1.3663
C 0.0730 0.5687 1.8247
H 0.7716 1.3948 1.9585
H -0.7982 0.7237 2.4608
H 1.5040 -0.6420 -0.1359
H -0.8089 1.3356 0.0492
C -0.3259 0.4171 0.3855
C 0.7712 -0.0039 -0.6272
H -0.7736 -0.2776 -2.1470
H -2.2092 -0.7149 -0.1440
C -0.3009 -0.8530 -1.3542
C -1.1325 -0.8240 -0.0540
H 0.0177 -1.8163 -1.7404
N 1.9548 1.9076 -1.9536

CP(C)[C@@H]1O[C@@H]1O, C4H9O2P:

Rotational constants (GHz): 3.670, 1.512, 1.289

16
CP(C)[C@@H]1O[C@@H]1O C4H9O2P
C -0.0986 -0.9332 -0.4264
H 1.6491 2.2050 0.6301
C -1.1586 1.6231 -0.4722
H 1.7255 1.2337 -0.8510
C -0.1980 -2.2533 0.2062
H 0.2014 -3.1288 -0.2867
H -0.7514 1.6804 -1.4821
H -1.2176 2.6265 -0.0534
P -0.1327 0.5669 0.6179
C 1.5429 1.2000 0.2237
H 0.3482 -0.8536 -1.4159
H 2.2919 0.5659 0.6953
O -1.3407 -1.6947 -0.4053
H -2.1643 1.2089 -0.5143
H -0.4785 -1.6070 1.9734
O -0.2185 -2.4397 1.5605

COc1c[nH]c(NC(=O)c2nnn([C@@H](O)S(C)(=O)=O)n2)n1, C8H11N7O5S:

Rotational constants (GHz): 0.957, 0.096, 0.094

32
COc1c[nH]c(NC(=O)c2nnn([C@@H](O)S(C)(=O)=O)n2)n1 C8H11N7O5S
H -3.0211 -3.2955 -2.7725
H 3.0563 4.9202 -1.5164
C 0.4314 4.4962 1.4024
N 0.0058 3.1770 1.3997
H -0.0636 5.2692 1.9557
H -2.1781 -4.4161 1.6442
C 3.3890 5.3227 -0.5615
H 4.0795 4.6171 -0.1025
S -2.4399 -4.4548 -0.8798
C -0.2104 0.3396 0.8715
N 0.7545 1.1395 0.3597
N -0.3543 -3.0812 0.1911
H -0.2000 -5.0854 -0.2229
O 2.2818 5.5770 0.2948
H 3.8726 6.2826 -0.7056
H -2.1823 -2.2249 -1.6144
N 0.7150 -2.7926 -0.5401
N 1.8005 3.2533 0.0937
C 0.8551 2.5007 0.6110
O -1.1072 0.7109 1.6073
C -0.0728 -1.0755 0.4365
H -1.2470 -3.3985 -2.6148
O -3.5074 -4.0521 -0.0103
C -2.1786 -3.2011 -2.0906
O -1.3164 -4.8154 1.4467
C -0.9432 -4.4152 0.2002
N -0.8916 -2.0478 0.8123
H 1.4583 0.7400 -0.2425
H -0.7745 2.7498 1.8719
N 0.9079 -1.5114 -0.3890
O -2.4534 -5.7281 -1.5256
C 1.5339 4.4999 0.5898